**Conformers, computed (gas phase, atoms numbered as in the SMILES, hydrogens last, ±0.4 kJ/mol)**

CO[C@@H]1CCS[C@H](OCCS[C@H]2CCSc3[nH]cnc3C2)S1:

conformer,shape,energy above the lowest (kJ/mol)
1,C1-O2-C3-C4 -169°; S6-C7-O8-C9 156°; C7-O8-C9-C10 169°; O8-C9-C10-S11 58°; C9-C10-S11-C12 -87°; O2 on C3 axial; O8 on C7 axial,0.00
2,C1-O2-C3-C4 -164°; S6-C7-O8-C9 -62°; C7-O8-C9-C10 -128°; O8-C9-C10-S11 -56°; C9-C10-S11-C12 -172°; O2 on C3 axial; O8 on C7 axial,18.30
3,C1-O2-C3-C4 -175°; S6-C7-O8-C9 75°; C7-O8-C9-C10 87°; O8-C9-C10-S11 -177°; C9-C10-S11-C12 -98°; O2 on C3 axial; O8 on C7 axial,23.37
4,C1-O2-C3-C4 -83°; S6-C7-O8-C9 162°; C7-O8-C9-C10 -171°; O8-C9-C10-S11 -77°; C9-C10-S11-C12 62°,26.79
5,C1-O2-C3-C4 -70°; S6-C7-O8-C9 -68°; C7-O8-C9-C10 -107°; O8-C9-C10-S11 -179°; C9-C10-S11-C12 -169°; O2 on C3 axial; O8 on C7 axial,34.52

CO[C@@H]1CCS[C@@H](S)C1:

conformer,shape,energy above the lowest (kJ/mol)
1,C1-O2-C3-C4 -166°; S6-C7-S8-H19 64°; O2 on C3 axial; S8 on C7 equatorial,0.00
2,C1-O2-C3-C4 -71°; S6-C7-S8-H19 -62°; O2 on C3 axial; S8 on C7 equatorial,2.17
3,C1-O2-C3-C4 -157°; S6-C7-S8-H19 -52°; O2 on C3 equatorial; S8 on C7 axial,3.34
4,C1-O2-C3-C4 -78°; S6-C7-S8-H19 171°; O2 on C3 equatorial; S8 on C7 axial,5.31
5,C1-O2-C3-C4 -167°; S6-C7-S8-H19 -167°; O2 on C3 axial; S8 on C7 equatorial,8.94